Relaxed molecules, calculated positions (Å). Atoms in no particular order

27
C11H15N
H -1.66 1.26 1.34
H 2.42 -2.59 -2.84
C -3.15 1.28 4.58
H -3.67 2.43 6.26
H 0.47 -1.01 1.41
H 1.28 -1.30 -5.00
C -2.32 0.75 3.87
H 0.74 0.73 -2.82
C -1.34 0.11 3.06
C -4.15 1.93 5.42
H 1.45 0.46 -4.92
H 2.85 -0.54 -5.32
H -0.78 -0.70 3.51
H -4.70 2.67 4.85
H 3.83 -1.89 -3.66
C -1.09 0.45 1.78
H -4.86 1.20 5.81
C 1.95 -0.48 -4.71
H 3.54 -1.53 -1.96
C -0.10 -0.20 0.96
C 1.35 -0.08 -2.43
N 2.31 -0.53 -3.31
H 1.71 -1.31 -0.74
C 1.14 -0.49 -1.16
H -0.41 0.96 -0.75
C 3.06 -1.70 -2.92
C 0.16 0.15 -0.32

Bonds of each atom but hydrogen, with their lengths:
C3: C7 1.21, C10 1.46
C7: C3 1.21, C9 1.42
C9: C7 1.42, H13 1.08, C16 1.35
C10: C3 1.46, H4 1.09, H14 1.08, H17 1.09
C16: H1 1.08, C9 1.35, C20 1.44
C18: H6 1.10, H11 1.09, H12 1.09, N22 1.45
C20: H5 1.09, C16 1.44, C27 1.35
C21: H8 1.09, N22 1.38, C24 1.35
N22: C18 1.45, C21 1.38, C26 1.44
C24: C21 1.35, H23 1.08, C27 1.44
C26: H2 1.10, H15 1.08, H19 1.09, N22 1.44
C27: C20 1.35, C24 1.44, H25 1.08

Double bonds: C9=C16, C20=C27, C21=C24
Triple bond: C3#C7

C9=C16 E: C7 and C20 on opposite sides
C20=C27 E: C16 and C24 on opposite sides
C24=C21 E: C27 and N22 on opposite sides

SMILES: CC#C/C=C/C=C/C=C/N(C)C

Atoms in the order of the SMILES: C10, C3, C7, C9, C16, C20, C27, C24, C21, N22, C26, C18

---

23
C9H9ClF3N
F -3.11 -1.82 -0.64
H 0.12 2.78 2.72
C -0.29 1.43 1.09
H 0.13 -2.16 -0.40
H -0.74 -0.76 -2.76
C 1.91 2.01 1.82
F -2.00 -3.63 -0.24
N -0.13 -0.24 -2.15
C 0.53 2.14 1.96
C -0.68 -0.20 -0.79
H 3.54 1.12 0.75
H -1.37 1.53 1.19
C -0.80 -1.62 -0.23
H -0.98 -1.57 0.84
C 2.46 1.20 0.84
F -1.79 -2.63 -2.13
C 0.24 0.61 0.10
H -0.05 0.70 -2.51
C -1.93 -2.42 -0.81
Cl 2.95 2.88 2.89
H 2.04 -0.13 -0.79
H -1.67 0.27 -0.74
C 1.62 0.50 -0.02

Bonds of each atom but hydrogen, with their lengths:
F1: C19 1.33
C3: C9 1.39, H12 1.09, C17 1.39
C6: C9 1.39, C15 1.39, Cl20 1.73
F7: C19 1.34
N8: H5 1.01, C10 1.47, H18 1.01
C9: H2 1.07, C3 1.39, C6 1.39
C10: N8 1.47, C13 1.53, C17 1.51, H22 1.10
C13: H4 1.09, C10 1.53, H14 1.09, C19 1.50
C15: C6 1.39, H11 1.09, C23 1.39
F16: C19 1.34
C17: C3 1.39, C10 1.51, C23 1.39
C19: F1 1.33, F7 1.34, C13 1.50, F16 1.34
Cl20: C6 1.73
C23: C15 1.39, C17 1.39, H21 1.08

Aromatic bonds: C3:C9, C3:C17, C6:C9, C6:C15, C15:C23, C17:C23

C10 [C@@H]: H22, C13, C17 clockwise seen from N8

SMILES: N[C@@H](CC(F)(F)F)c1ccc(Cl)cc1

Atoms in the order of the SMILES: N8, C10, C13, C19, F7, F16, F1, C17, C3, C9, C6, Cl20, C15, C23

---

31
C13H15NO2
H -1.47 0.00 1.11
C -1.51 -2.85 -1.66
H -0.93 -0.98 -4.24
O 2.32 -0.89 0.85
C -1.14 -0.61 -0.88
H -2.57 1.69 -0.62
C -0.98 0.41 0.22
H -1.56 3.81 -0.21
O 0.46 -1.32 2.03
H -0.74 0.77 -2.50
C 0.28 3.07 0.80
N -1.34 -2.52 -2.94
C -0.95 -0.26 -2.22
C 0.70 1.79 1.50
H 0.09 1.63 2.39
H 3.93 -2.08 1.09
H 1.07 0.76 -0.35
H 1.04 3.38 0.08
C 2.92 -2.02 1.49
C 1.05 -0.65 1.23
H 1.74 1.85 1.82
C -1.61 1.73 -0.14
H -1.73 -3.89 -1.46
C -1.04 2.91 0.10
C 0.51 0.59 0.56
H -1.56 -2.27 0.41
H 2.94 -1.88 2.57
C -1.06 -1.24 -3.20
C -1.42 -1.94 -0.61
H 2.36 -2.92 1.26
H 0.21 3.89 1.52

Bonds of each atom but hydrogen, with their lengths:
C2: N12 1.33, H23 1.08, C29 1.39
O4: C19 1.43, C20 1.35
C5: C7 1.51, C13 1.40, C29 1.39
C7: H1 1.10, C5 1.51, C22 1.51, C25 1.54
O9: C20 1.20
C11: C14 1.52, H18 1.09, C24 1.50, H31 1.09
N12: C2 1.33, C28 1.34
C13: C5 1.40, H10 1.09, C28 1.39
C14: C11 1.52, H15 1.09, H21 1.09, C25 1.54
C19: O4 1.43, H16 1.09, H27 1.09, H30 1.08
C20: O4 1.35, O9 1.20, C25 1.51
C22: H6 1.07, C7 1.51, C24 1.33
C24: H8 1.08, C11 1.50, C22 1.33
C25: C7 1.54, C14 1.54, H17 1.08, C20 1.51
C28: H3 1.08, N12 1.34, C13 1.39
C29: C2 1.39, C5 1.39, H26 1.08

Double bonds: O9=C20, C22=C24
Aromatic bonds: C2:N12, C2:C29, C5:C13, C5:C29, N12:C28, C13:C28

SMILES: COC(=O)[C@@H]1CCC=C[C@H]1c1ccncc1

Atoms in the order of the SMILES: C19, O4, C20, O9, C25, C14, C11, C24, C22, C7, C5, C13, C28, N12, C2, C29

---

22
C6H12O3S
H -2.00 -0.31 0.55
S 0.31 0.36 -3.11
O 0.44 0.09 2.80
H -0.82 1.58 1.95
C 2.06 0.07 -2.79
C -0.71 0.50 2.05
O -0.52 -1.63 0.97
C -0.87 -0.11 3.36
H -1.18 -1.15 3.42
H 0.26 -1.59 1.54
H 2.26 -1.00 -2.71
H -1.08 0.51 4.22
C -0.93 -0.30 0.79
C -0.41 -0.45 -1.66
H 2.60 0.47 -3.65
H -0.39 1.98 -1.37
H 0.89 0.34 -0.13
O -0.67 1.66 -0.50
H 2.40 0.58 -1.89
C -0.18 0.34 -0.38
H -1.48 -0.51 -1.87
H -0.01 -1.46 -1.57

Bonds of each atom but hydrogen, with their lengths:
S2: C5 1.80, C14 1.81
O3: C6 1.43, C8 1.44
C5: S2 1.80, H11 1.09, H15 1.09, H19 1.09
C6: O3 1.43, H4 1.09, C8 1.45, C13 1.51
O7: H10 0.97, C13 1.40
C8: O3 1.44, C6 1.45, H9 1.09, H12 1.08
C13: H1 1.10, C6 1.51, O7 1.40, C20 1.53
C14: S2 1.81, C20 1.52, H21 1.09, H22 1.09
O18: H16 0.97, C20 1.41
C20: C13 1.53, C14 1.52, H17 1.10, O18 1.41

C20 [C@@H]: H17, O18, C13 clockwise seen from C14
C13 [C@@H]: H1, O7, C6 clockwise seen from C20

SMILES: CSC[C@@H](O)[C@@H](O)[C@H]1CO1

Atoms in the order of the SMILES: C5, S2, C14, C20, O18, C13, O7, C6, C8, O3

---

14
C4H5F2NO2
F -0.95 0.13 -2.22
H 2.82 -1.29 0.68
O 1.29 -2.29 1.48
H -2.06 0.81 0.03
N 1.09 -0.24 0.36
H 0.48 1.36 -1.59
F -1.25 2.27 -1.93
O -0.91 -1.10 1.17
C -0.29 -0.24 0.56
C -0.99 0.95 -0.02
H -0.70 1.83 0.56
C 1.75 -1.25 0.83
H 0.31 -2.14 1.55
C -0.58 1.20 -1.46

Bonds of each atom but hydrogen, with their lengths:
F1: C14 1.36
O3: C12 1.31, H13 0.99
N5: C9 1.39, C12 1.29
F7: C14 1.35
O8: C9 1.22
C9: N5 1.39, O8 1.22, C10 1.50
C10: H4 1.08, C9 1.50, H11 1.09, C14 1.52
C12: H2 1.08, O3 1.31, N5 1.29
C14: F1 1.36, H6 1.08, F7 1.35, C10 1.52

Double bonds: N5=C12, O8=C9

N5=C12 Z: C9 and O3 on the same side

SMILES: O=C(CC(F)F)/N=C\O

Atoms in the order of the SMILES: O8, C9, C10, C14, F7, F1, N5, C12, O3

---

18
C7H7F2NO
H 0.10 -0.24 3.05
C -0.07 1.35 -1.64
C -0.08 -0.07 -1.07
H -1.00 -0.57 -1.39
C 1.06 -0.90 -1.65
H 1.18 -1.91 -1.21
C 1.04 2.14 -1.11
C -0.86 -0.80 1.19
H -1.00 1.85 -1.39
N 1.91 2.74 -0.64
C -0.02 -0.11 0.43
H 0.79 0.45 0.89
H 0.03 1.30 -2.72
F -0.57 -2.12 3.10
O 1.78 -0.51 -2.53
H -1.68 -1.38 0.78
C -0.73 -0.84 2.67
F -1.88 -0.38 3.25

Bonds of each atom but hydrogen, with their lengths:
C2: C3 1.53, C7 1.46, H9 1.09, H13 1.09
C3: C2 1.53, H4 1.09, C5 1.52, C11 1.50
C5: C3 1.52, H6 1.11, O15 1.20
C7: C2 1.46, N10 1.16
C8: C11 1.33, H16 1.08, C17 1.49
N10: C7 1.16
C11: C3 1.50, C8 1.33, H12 1.09
F14: C17 1.36
O15: C5 1.20
C17: H1 1.09, C8 1.49, F14 1.36, F18 1.37
F18: C17 1.37

Double bonds: C5=O15, C8=C11
Triple bond: C7#N10

C3 [C@@H]: H4, C5, C11 clockwise seen from C2
C11=C8 E: C3 and C17 on opposite sides

SMILES: N#CC[C@@H](C=O)/C=C/C(F)F

Atoms in the order of the SMILES: N10, C7, C2, C3, C5, O15, C11, C8, C17, F18, F14

---

30
C12H14O2S2
H -1.06 0.72 -0.54
C 1.00 1.21 -1.92
C 1.88 -0.10 -4.20
C 1.55 1.95 -2.97
H 1.24 -1.90 -3.21
H 2.22 -0.61 -5.09
H 0.48 -0.74 -1.17
O 0.62 1.93 -0.81
C 1.33 -0.82 -3.14
H 1.62 3.02 -2.87
H -1.92 -0.60 3.75
C 0.16 -0.22 3.47
H 2.24 -0.40 3.29
H 0.23 2.34 1.73
C -1.22 -0.40 2.93
C -0.49 1.70 1.24
H -3.46 -0.96 1.34
H 2.42 1.85 -4.92
S -1.34 -1.90 1.88
C 1.99 1.28 -4.10
O -0.84 -1.58 0.51
S -1.86 1.12 2.16
C 0.89 -0.17 -1.99
H 1.26 -1.06 1.87
C -3.13 -1.91 1.74
C -0.37 1.39 -0.05
H -3.57 -2.10 2.72
C 1.28 -0.59 2.84
H 0.22 0.28 4.43
H -3.37 -2.72 1.06

Bonds of each atom but hydrogen, with their lengths:
C2: C4 1.40, O8 1.38, C23 1.39
C3: H6 1.08, C9 1.39, C20 1.39
C4: C2 1.40, H10 1.08, C20 1.39
O8: C2 1.38, C26 1.36
C9: C3 1.39, H5 1.09, C23 1.39
C12: C15 1.49, C28 1.34, H29 1.08
C15: H11 1.10, C12 1.49, S19 1.83, S22 1.82
C16: H14 1.08, S22 1.75, C26 1.33
S19: C15 1.83, O21 1.49, C25 1.80
C20: C3 1.39, C4 1.39, H18 1.09
O21: S19 1.49
S22: C15 1.82, C16 1.75
C23: C2 1.39, H7 1.08, C9 1.39
C25: H17 1.08, S19 1.80, H27 1.09, H30 1.08
C26: H1 1.08, O8 1.36, C16 1.33
C28: C12 1.34, H13 1.08, H24 1.08

Double bonds: C12=C28, C16=C26, S19=O21
Aromatic bonds: C2:C4, C2:C23, C3:C9, C3:C20, C4:C20, C9:C23

C15 [C@@H]: H11, S22, S19 clockwise seen from C12
C16=C26 E: S22 and O8 on opposite sides

SMILES: C=C[C@@H](S/C=C/Oc1ccccc1)[S@@](C)=O

Atoms in the order of the SMILES: C28, C12, C15, S22, C16, C26, O8, C2, C23, C9, C3, C20, C4, S19, C25, O21

---

22
C8H10O3S
H -2.88 -0.21 -0.46
C -0.55 -2.73 0.06
O 1.45 2.53 -0.14
C -0.94 0.74 -0.14
C -2.31 0.68 -0.62
C -0.82 -1.57 0.90
C -0.28 -0.23 0.54
H -0.96 -1.75 1.96
O -1.84 -2.12 0.07
H 0.00 -2.59 -0.86
H -0.50 -3.71 0.51
C 1.07 -0.01 1.05
C 3.37 0.73 -0.06
S 2.04 1.57 0.82
O 1.66 -0.83 1.73
H -2.25 2.63 -1.43
H 4.13 1.48 -0.23
C -2.83 1.74 -1.26
H 3.74 -0.09 0.55
H 2.97 0.37 -1.01
H -0.41 1.66 -0.33
H -3.85 1.72 -1.63

Bonds of each atom but hydrogen, with their lengths:
C2: C6 1.46, O9 1.43, H10 1.08, H11 1.08
O3: S14 1.48
C4: C5 1.45, C7 1.36, H21 1.08
C5: H1 1.07, C4 1.45, C18 1.34
C6: C2 1.46, C7 1.49, H8 1.08, O9 1.43
C7: C4 1.36, C6 1.49, C12 1.46
O9: C2 1.43, C6 1.43
C12: C7 1.46, S14 1.87, O15 1.22
C13: S14 1.80, H17 1.08, H19 1.09, H20 1.09
S14: O3 1.48, C12 1.87, C13 1.80
O15: C12 1.22
C18: C5 1.34, H16 1.08, H22 1.09

Double bonds: O3=S14, C4=C7, C5=C18, C12=O15

C4=C7 E: C5 and C12 on opposite sides

SMILES: C=C/C=C(/C(=O)[S@@](C)=O)[C@@H]1CO1

Atoms in the order of the SMILES: C18, C5, C4, C7, C12, O15, S14, C13, O3, C6, C2, O9